Isomers (calculated, gas phase, 298.15 K):

C16H22N3OPS (±4 kJ/mol)

isomer: relative enthalpy (kJ/mol)
CSC[P@@](C)c1cc(C(=O)Nc2ccccc2C(C)C)[nH]n1: 0.0
CCCCc1cnnc(NC(=O)c2sccc2P(C)C)c1C: 40.0

C12H16ClN (±1 kJ/mol)

CC(C)(C)/C=N/Cc1ccc(Cl)cc1: 0.0
CC(C)(C)/C=N\Cc1ccc(Cl)cc1: 31.2

C12H12O2 (±1 kJ/mol)

C=CO[C@@H](/C=C\C#CC)c1ccco1: 0.0
C=CO[C@@H](/C=C/C#CC)c1ccco1: 1.9

C7H9BF2O2 (±0.9 kJ/mol)

OB(O)[C@H]1C=C[C@@H](C(F)F)C=C1: 0.0
OB(O)[C@H]1C=C[C@H](C(F)F)C=C1: 4.8

C8H11NO2S (±0.9 kJ/mol)

CS(=O)(=O)[C@@H]1C=CCC[C@@H]1C#N: 0.0
CS(=O)(=O)[C@@H]1C=CCC[C@H]1C#N: 0.2

C8H10OS (±0.8 kJ/mol)

CC#C/C=C\C=C\[S@@](C)=O: 0.0
CC#C/C=C/C=C/[S@@](C)=O: 0.4
CC#C/C=C\C=C/[S@@](C)=O: 10.5
CC#C/C=C/C=C\[S@@](C)=O: 11.4